# Computed reaction enthalpies from bond strengths (isolated molecules, 298.15 K, bond dissociation enthalpies in kcal/mol, machine-learned potential, ±0.5 kcal/mol)

CC(=O)OC(C)CO + Cl → CC(Cl)CO + CC(=O)O; broken C-O in CC(=O)OC(C)CO 91.1, Cl-H in Cl 103.0; formed C-Cl in CC(Cl)CO 86.9, O-H in CC(=O)O 109.3; ΔH 194.1 - 196.2 = -2.1 kcal/mol